Computed conformers (gas phase, atoms numbered as in the SMILES, hydrogens last, from a machine-learned potential, ±0.1 kcal/mol):

NS(=O)(=O)[C@@H]1CC[C@@H]2CCNC[C@H]2[C@@H]1OC(F)(F)F:

conformer: shape | ΔE (kcal/mol)
1: H20-N1-S2-O3 -26°; N1-S2-C5-C6 48°; C13-C14-O15-C16 79°; C14-O15-C16-F17 -77° | 0.00
2: H20-N1-S2-O3 149°; N1-S2-C5-C6 -161°; C13-C14-O15-C16 138°; C14-O15-C16-F17 52° | 0.66
3: H20-N1-S2-O3 -120°; N1-S2-C5-C6 177°; C13-C14-O15-C16 102°; C14-O15-C16-F17 -57° | 0.98
4: H20-N1-S2-O3 -44°; N1-S2-C5-C6 -165°; C13-C14-O15-C16 138°; C14-O15-C16-F17 57° | 1.06
5: H20-N1-S2-O3 -128°; N1-S2-C5-C6 -67°; C13-C14-O15-C16 97°; C14-O15-C16-F17 -176° | 1.51

NS(=O)(=O)[C@@H]1CC[C@@H]2CCNC[C@H]2[C@H]1OC(F)(F)F:

1: H20-N1-S2-O3 -138°; N1-S2-C5-C6 -173°; C13-C14-O15-C16 -134°; C14-O15-C16-F17 61°; S2 on C5 axial; C9 on C8 equatorial; C12 on C13 equatorial; O15 on C14 axial; C7 on C8 equatorial; C14 on C13 equatorial | 0.00
2: H20-N1-S2-O3 -17°; N1-S2-C5-C6 -175°; C13-C14-O15-C16 -145°; C14-O15-C16-F17 57° | 4.57
3: H20-N1-S2-O3 2°; N1-S2-C5-C6 65°; C13-C14-O15-C16 -143°; C14-O15-C16-F17 60° | 5.15
4: H20-N1-S2-O3 -140°; N1-S2-C5-C6 -171°; C13-C14-O15-C16 -139°; C14-O15-C16-F17 -177° | 6.20

CC/C(Nc1nnns1)=C(/C[C@@H]1CCCC[C@@H]1CN)C(F)F:

1: C1-C2-C3-N4 69°; C2-C3-N4-C5 106°; C3-N4-C5-N6 169°; C3-C10-C11-C12 -101°; C10-C11-C12-C13 -169°; C11 on C12 equatorial; C18 on C17 axial; hydrogen bond N4-H···N19 1.83 Å | 0.00
2: C1-C2-C3-N4 -62°; C2-C3-N4-C5 -33°; C3-N4-C5-N6 179°; C3-C10-C11-C12 102°; C10-C11-C12-C13 -66°; C11 on C12 equatorial; C18 on C17 axial | 5.98
3: C1-C2-C3-N4 -59°; C2-C3-N4-C5 -38°; C3-N4-C5-N6 -6°; C3-C10-C11-C12 102°; C10-C11-C12-C13 -68°; C11 on C12 equatorial; C18 on C17 axial | 6.52
4: C1-C2-C3-N4 65°; C2-C3-N4-C5 26°; C3-N4-C5-N6 1°; C3-C10-C11-C12 -87°; C10-C11-C12-C13 -89°; hydrogen bond N4-H···N19 1.98 Å | 7.22
5: C1-C2-C3-N4 75°; C2-C3-N4-C5 -122°; C3-N4-C5-N6 3°; C3-C10-C11-C12 127°; C10-C11-C12-C13 -62°; C11 on C12 equatorial; C18 on C17 axial | 8.25

CC/C(Nc1nnns1)=C(\C[C@@H]1CCCC[C@H]1CN)C(F)F:

1: C1-C2-C3-N4 54°; C2-C3-N4-C5 43°; C3-N4-C5-N6 -177°; C3-C10-C11-C12 106°; C10-C11-C12-C13 -61°; C11 on C12 equatorial; C18 on C17 equatorial | 0.00
2: C1-C2-C3-N4 56°; C2-C3-N4-C5 40°; C3-N4-C5-N6 177°; C3-C10-C11-C12 106°; C10-C11-C12-C13 -62°; C11 on C12 equatorial; C18 on C17 equatorial | 1.23
3: C1-C2-C3-N4 99°; C2-C3-N4-C5 -23°; C3-N4-C5-N6 -1°; C3-C10-C11-C12 -102°; C10-C11-C12-C13 66°; C11 on C12 equatorial; C18 on C17 equatorial | 2.37
4: C1-C2-C3-N4 51°; C2-C3-N4-C5 45°; C3-N4-C5-N6 -5°; C3-C10-C11-C12 115°; C10-C11-C12-C13 72°; C11 on C12 equatorial; C18 on C17 equatorial | 2.88
5: C1-C2-C3-N4 -97°; C2-C3-N4-C5 15°; C3-N4-C5-N6 179°; C3-C10-C11-C12 107°; C10-C11-C12-C13 -59°; C11 on C12 equatorial; C18 on C17 equatorial | 3.06

COc1cc([C@@H](O)c2csc(NN)n2)ccc1CCO[Si](C)(C)C:

1: C1-O2-C3-C4 1°; C4-C5-C6-O7 149°; C5-C6-O7-H30 161°; C5-C6-C8-C9 10°; S10-C11-N12-N13 20°; hydrogen bond O7-H···N14 2.25 Å | 0.00
2: C1-O2-C3-C4 0°; C4-C5-C6-O7 151°; C5-C6-O7-H30 163°; C5-C6-C8-C9 9°; S10-C11-N12-N13 167°; hydrogen bond O7-H···N14 2.27 Å | 0.26
3: C1-O2-C3-C4 0°; C4-C5-C6-O7 -34°; C5-C6-O7-H30 160°; C5-C6-C8-C9 12°; S10-C11-N12-N13 21°; hydrogen bond O7-H···N14 2.23 Å | 0.41
4: C1-O2-C3-C4 -1°; C4-C5-C6-O7 152°; C5-C6-O7-H30 164°; C5-C6-C8-C9 8°; S10-C11-N12-N13 -168°; hydrogen bond O7-H···N14 2.28 Å | 1.63
5: C1-O2-C3-C4 0°; C4-C5-C6-O7 -45°; C5-C6-O7-H30 95°; C5-C6-C8-C9 95°; S10-C11-N12-N13 -167°; hydrogen bond O7-H···N14 2.17 Å | 3.10

C=CCNC(=O)CCN:

1: C1-C2-C3-N4 121°; C2-C3-N4-C5 86°; C3-N4-C5-O6 5°; N4-C5-C7-C8 -27°; C5-C7-C8-N9 68°; hydrogen bond N4-H···N9 2.04 Å | 0.00
2: C1-C2-C3-N4 -120°; C2-C3-N4-C5 -87°; C3-N4-C5-O6 -5°; N4-C5-C7-C8 -43°; C5-C7-C8-N9 71°; hydrogen bond N4-H···N9 2.04 Å | 0.01
3: C1-C2-C3-N4 -3°; C2-C3-N4-C5 109°; C3-N4-C5-O6 4°; N4-C5-C7-C8 41°; C5-C7-C8-N9 -71°; hydrogen bond N4-H···N9 2.04 Å | 0.06
4: C1-C2-C3-N4 120°; C2-C3-N4-C5 118°; C3-N4-C5-O6 1°; N4-C5-C7-C8 36°; C5-C7-C8-N9 -70°; hydrogen bond N4-H···N9 2.04 Å | 0.09
5: C1-C2-C3-N4 3°; C2-C3-N4-C5 -100°; C3-N4-C5-O6 -4°; N4-C5-C7-C8 30°; C5-C7-C8-N9 -69°; hydrogen bond N4-H···N9 2.03 Å | 0.10